## Calculated bond strengths (gas phase, 298.15 K, ±2 kJ/mol)

### Brc1cc2ccccc2o1

| bond | radicals formed | bond dissociation enthalpy (kJ/mol) |
| --- | --- | --- |
| C-Br | bromine atom, [Br] + [c]1cc2ccccc2o1 | 360 |
| C-H | Brc1[c]c2ccccc2o1 + hydrogen atom, [H] | 507 |
| C-H | Brc1cc2[c]cccc2o1 + hydrogen atom, [H] | 476 |
| C-H | Brc1cc2c[c]ccc2o1 + hydrogen atom, [H] | 474 |
| C-H | Brc1cc2cc[c]cc2o1 + hydrogen atom, [H] | 474 |
| C-H | Brc1cc2ccc[c]c2o1 + hydrogen atom, [H] | 482 |

### Brc1ccc2cc(Cc3ccccc3)oc2c1

| bond | radicals formed | bond dissociation enthalpy (kJ/mol) |
| --- | --- | --- |
| C-Br | bromine atom, [Br] + [c]1ccc2cc(Cc3ccccc3)oc2c1 | 344 |
| C-C | Brc1ccc2c[c]oc2c1 + benzyl radical, [CH2]c1ccccc1 | 423 |
| C-C | [CH2]c1cc2ccc(Br)cc2o1 + phenyl radical, [c]1ccccc1 | 366 |
| C-H | Brc1[c]cc2cc(Cc3ccccc3)oc2c1 + hydrogen atom, [H] | 479 |
| C-H | Brc1c[c]c2cc(Cc3ccccc3)oc2c1 + hydrogen atom, [H] | 475 |
| C-H | Brc1ccc2[c]c(Cc3ccccc3)oc2c1 + hydrogen atom, [H] | 506 |
| C-H | Brc1ccc2cc([CH]c3ccccc3)oc2c1 + hydrogen atom, [H] | 335 |
| C-H | Brc1ccc2cc(Cc3[c]cccc3)oc2c1 + hydrogen atom, [H] | 472 |
| C-H | Brc1ccc2cc(Cc3c[c]ccc3)oc2c1 + hydrogen atom, [H] | 472 |
| C-H | Brc1ccc2cc(Cc3cc[c]cc3)oc2c1 + hydrogen atom, [H] | 473 |
| C-H | Brc1[c]c2oc(Cc3ccccc3)cc2cc1 + hydrogen atom, [H] | 486 |

### Brc1ccc2ccoc2c1

| bond | radicals formed | bond dissociation enthalpy (kJ/mol) |
| --- | --- | --- |
| C-Br | bromine atom, [Br] + [c]1ccc2ccoc2c1 | 343 |
| C-H | Brc1[c]cc2ccoc2c1 + hydrogen atom, [H] | 479 |
| C-H | Brc1c[c]c2ccoc2c1 + hydrogen atom, [H] | 475 |
| C-H | Brc1ccc2[c]coc2c1 + hydrogen atom, [H] | 504 |
| C-H | Brc1ccc2c[c]oc2c1 + hydrogen atom, [H] | 501 |
| C-H | Brc1[c]c2occc2cc1 + hydrogen atom, [H] | 487 |

### C#Cc1cc2ccc(-c3ccccc3)cc2o1

| bond | radicals formed | bond dissociation enthalpy (kJ/mol) |
| --- | --- | --- |
| C-C | [C]#C + [c]1cc2ccc(-c3ccccc3)cc2o1 | 612 |
| C-C | C#Cc1cc2cc[c]cc2o1 + phenyl radical, [c]1ccccc1 | 495 |
| C-H | [C]#Cc1cc2ccc(-c3ccccc3)cc2o1 + hydrogen atom, [H] | 523 |
| C-H | C#Cc1[c]c2ccc(-c3ccccc3)cc2o1 + hydrogen atom, [H] | 505 |
| C-H | C#Cc1cc2[c]cc(-c3ccccc3)cc2o1 + hydrogen atom, [H] | 475 |
| C-H | C#Cc1cc2c[c]c(-c3ccccc3)cc2o1 + hydrogen atom, [H] | 473 |
| C-H | C#Cc1cc2ccc(-c3[c]cccc3)cc2o1 + hydrogen atom, [H] | 471 |
| C-H | C#Cc1cc2ccc(-c3c[c]ccc3)cc2o1 + hydrogen atom, [H] | 471 |
| C-H | C#Cc1cc2ccc(-c3cc[c]cc3)cc2o1 + hydrogen atom, [H] | 473 |
| C-H | C#Cc1cc2ccc(-c3ccccc3)[c]c2o1 + hydrogen atom, [H] | 482 |

### C#Cc1cc2ccc(C(=O)O)cc2o1

| bond | radicals formed | bond dissociation enthalpy (kJ/mol) |
| --- | --- | --- |
| C-C | [C]#C + O=C(O)c1ccc2c[c]oc2c1 | 611 |
| C-C | C#Cc1cc2cc[c]cc2o1 + O=[C]O | 450 |
| C-O | C#Cc1cc2ccc([C]=O)cc2o1 + hydroxyl radical, [OH] | 458 |
| C-H | [C]#Cc1cc2ccc(C(=O)O)cc2o1 + hydrogen atom, [H] | 533 |
| C-H | C#Cc1[c]c2ccc(C(=O)O)cc2o1 + hydrogen atom, [H] | 506 |
| C-H | C#Cc1cc2[c]cc(C(=O)O)cc2o1 + hydrogen atom, [H] | 477 |
| C-H | C#Cc1cc2c[c]c(C(=O)O)cc2o1 + hydrogen atom, [H] | 479 |
| O-H | C#Cc1cc2ccc(C([O])=O)cc2o1 + hydrogen atom, [H] | 458 |
| C-H | C#Cc1cc2ccc(C(=O)O)[c]c2o1 + hydrogen atom, [H] | 487 |

### C#Cc1cc2ccc(C(C)(C)C)cc2o1

| bond | radicals formed | bond dissociation enthalpy (kJ/mol) |
| --- | --- | --- |
| C-C | [C]#C + CC(C)(C)c1ccc2c[c]oc2c1 | 612 |
| C-C | C#Cc1cc2cc[c]cc2o1 + tert-butyl radical, C[C](C)C | 414 |
| C-C | C#Cc1cc2ccc([C](C)C)cc2o1 + methyl radical, [CH3] | 314 |
| C-H | [C]#Cc1cc2ccc(C(C)(C)C)cc2o1 + hydrogen atom, [H] | 521 |
| C-H | C#Cc1[c]c2ccc(C(C)(C)C)cc2o1 + hydrogen atom, [H] | 504 |
| C-H | C#Cc1cc2[c]cc(C(C)(C)C)cc2o1 + hydrogen atom, [H] | 474 |
| C-H | C#Cc1cc2c[c]c(C(C)(C)C)cc2o1 + hydrogen atom, [H] | 468 |
| C-H | C#Cc1cc2ccc(C([CH2])(C)C)cc2o1 + hydrogen atom, [H] | 429 |
| C-H | C#Cc1cc2ccc(C(C)(C)C)[c]c2o1 + hydrogen atom, [H] | 477 |

### C#Cc1cc2ccc(C(C)=O)cc2o1

| bond | radicals formed | bond dissociation enthalpy (kJ/mol) |
| --- | --- | --- |
| C-C | [C]#C + CC(=O)c1ccc2c[c]oc2c1 | 611 |
| C-C | C#Cc1cc2cc[c]cc2o1 + acetyl radical, C[C]=O | 412 |
| C-C | C#Cc1cc2ccc([C]=O)cc2o1 + methyl radical, [CH3] | 355 |
| C-H | [C]#Cc1cc2ccc(C(C)=O)cc2o1 + hydrogen atom, [H] | 531 |
| C-H | C#Cc1[c]c2ccc(C(C)=O)cc2o1 + hydrogen atom, [H] | 506 |
| C-H | C#Cc1cc2[c]cc(C(C)=O)cc2o1 + hydrogen atom, [H] | 475 |
| C-H | C#Cc1cc2c[c]c(C(C)=O)cc2o1 + hydrogen atom, [H] | 471 |
| C-H | C#Cc1cc2ccc(C([CH2])=O)cc2o1 + hydrogen atom, [H] | 405 |
| C-H | C#Cc1cc2ccc(C(C)=O)[c]c2o1 + hydrogen atom, [H] | 478 |

### C#Cc1cc2ccc(C(N)=O)cc2o1

| bond | radicals formed | bond dissociation enthalpy (kJ/mol) |
| --- | --- | --- |
| C-C | [C]#C + NC(=O)c1ccc2c[c]oc2c1 | 611 |
| C-C | C#Cc1cc2cc[c]cc2o1 + N[C]=O | 422 |
| C-N | C#Cc1cc2ccc([C]=O)cc2o1 + amino radical, [NH2] | 409 |
| C-H | [C]#Cc1cc2ccc(C(N)=O)cc2o1 + hydrogen atom, [H] | 530 |
| C-H | C#Cc1[c]c2ccc(C(N)=O)cc2o1 + hydrogen atom, [H] | 506 |
| C-H | C#Cc1cc2[c]cc(C(N)=O)cc2o1 + hydrogen atom, [H] | 476 |
| C-H | C#Cc1cc2c[c]c(C(N)=O)cc2o1 + hydrogen atom, [H] | 466 |
| N-H | C#Cc1cc2ccc(C([NH])=O)cc2o1 + hydrogen atom, [H] | 460 |
| C-H | C#Cc1cc2ccc(C(N)=O)[c]c2o1 + hydrogen atom, [H] | 475 |